Tautomers, computed (gas phase, 298.15 K, machine-learned potential, ±0.7 kcal/mol)

tautomer A: tautomer B | ΔH (A to B) (kcal/mol) | ΔG (A to B) (kcal/mol)
C=CC(NC(=C)O)OC=Cc1cccs1: C=CC(NC(C)=O)OC=Cc1cccs1 | -29.2 | -29.7
C=CC(N=C(C)O)OC=Cc1cccs1: C=CC(NC(C)=O)OC=Cc1cccs1 | -14.7 | -15.2